Calculated enthalpies of isomers (isolated molecules, 298.15 K, ±0.013 eV):

**C16H26FNO5S**

| isomer | relative enthalpy (eV) |
| --- | --- |
| CN(C)[C@H]1C[C@@H]2O[C@H](CC(=O)[C@H]3C[C@H]3S(C)(=O)=O)O[C@](C)(CF)[C@H]12 | 0.000 |
| CN(C)[C@H]1C[C@H]2O[C@H](CC(=O)[C@H]3C[C@H]3S(C)(=O)=O)O[C@@](C)(CF)[C@@H]21 | 0.387 |
| CN(C)[C@H]1C[C@H]2O[C@@H](CC(=O)[C@@H]3C[C@@H]3S(C)(=O)=O)O[C@](C)(CF)[C@@H]21 | 0.406 |
| CN(C)[C@H]1C[C@H]2O[C@@H](CC(=O)[C@H]3C[C@H]3S(C)(=O)=O)O[C@](C)(CF)[C@@H]21 | 0.429 |

**C9H16O**

| isomer | relative enthalpy (eV) |
| --- | --- |
| COC/C(C)=C/C1CCC1 | 0.000 |
| COC/C(C)=C\C1CCC1 | 0.028 |

**C4H10OS2**

| isomer | relative enthalpy (eV) |
| --- | --- |
| CSC[C@H](O)CS | 0.000 |
| CSCSCCO | 0.204 |
| OCCCSCS | 0.246 |
| CSCOCSC | 0.537 |
| COCCSCS | 0.635 |
| CSCC[S@](C)=O | 0.731 |

**C16H20N2**

| isomer | relative enthalpy (eV) |
| --- | --- |
| C=C[C@H](N/C=C/c1ccc(C#N)cc1)C(C)(C)C | 0.000 |
| C=C[C@H](N/C=C\c1ccc(C#N)cc1)C(C)(C)C | 0.021 |

**C3H4F3NO**

| isomer | relative enthalpy (eV) |
| --- | --- |
| N=CCOC(F)(F)F | 0.000 |
| O[C@H]1N[C@@H]1C(F)(F)F | 0.506 |
| FC(F)(F)O[C@H]1CN1 | 0.643 |
| O/N=C\CC(F)(F)F | 0.867 |
| O=NCCC(F)(F)F | 1.506 |

**C7H8F3NO2**

| isomer | relative enthalpy (eV) |
| --- | --- |
| C=C(CO/C=C/C(F)(F)F)C(N)=O | 0.000 |
| C=C(CO/C=C\C(F)(F)F)C(N)=O | 0.071 |